## Isomers (computed, isolated molecules, 298.15 K)

### C4H6N2O3S (±0.02 eV)

| isomer | ΔH relative to the lowest isomer listed (eV) |
| --- | --- |
| CS(=O)(=O)c1cc(O)n[nH]1 | 0.000 |
| N#CCS(=O)(=O)NCC=O | 0.057 |
| O=C1C[C@@H](S)CN1[N+](=O)[O-] | 2.219 |
| C[S@@](=O)/C=C/C=N/[N+](=O)[O-] | 4.111 |

### C10H21N5O2 (±0.012 eV)

| isomer | ΔH relative to the lowest isomer listed (eV) |
| --- | --- |
| CCO[C@@H]1NCN[C@H]1NC(=O)[C@@H]1CCNCN1 | 0.000 |
| CCO[C@@H]1NCN[C@H]1NC(=O)[C@H]1CCNCN1 | 0.060 |
| CCO[C@@H]1NCN[C@@H]1NC(=O)[C@H]1CCNCN1 | 0.131 |
| CCO[C@@H]1NCN[C@@H]1NC(=O)[C@@H]1CCNCN1 | 0.193 |

### C10H18N2 (±0.01 eV)

| isomer | ΔH relative to the lowest isomer listed (eV) |
| --- | --- |
| CN(C)[C@H]1CC[C@H](CC#N)CC1 | 0.000 |
| CN(C)[C@H]1CC[C@@H](CC#N)CC1 | 0.194 |